**Acidities, calculated (isolated molecules, 298.15 K, ±2 kJ/mol)**

CC(C)c1ncccc1CCO

ion formed: atom; deprotonation enthalpy (kJ/mol)
- CC(C)c1ncccc1CC[O-]: O; 1536

CC(C)c1ncccc1S(C)(=O)=O

- [CH2-]S(=O)(=O)c1cccnc1C(C)C: C; 1499